# Bonds broken and formed, calculated (isolated molecules, 298.15 K, bond dissociation enthalpies in kcal/mol, ±0.5 kcal/mol)

C#CCC(O)C#N + hydrogen bromide, Br → C#CCC(Br)C#N + water, O
Broken: C-O in C#CCC(O)C#N 86.4, Br-H in hydrogen bromide, Br 87.2
Formed: C-Br in C#CCC(Br)C#N 58.4, O-H in water, O 118.6
ΔH = 173.6 - 177.0 = -3.4 kcal/mol

C=CC(O)(C#N)CF + methane, C → CC(O)(C#N)CF + ethylene, C=C
Broken: C-C in C=CC(O)(C#N)CF 88.9, C-H in methane, C 104.7
Formed: C-C in CC(O)(C#N)CF 80.5, C-H in ethylene, C=C 110.5
ΔH = 193.6 - 191.0 = 2.6 kcal/mol